**Calculated conformers (isolated molecules, atoms numbered as in the SMILES, hydrogens last, ±0.4 kJ/mol)**

**O=C/N=C\C=C\CC(=O)O**

conformer,shape,ΔE (kJ/mol)
1,O1-C2-N3-C4 -68°; N3-C4-C5-C6 -179°; C5-C6-C7-C8 -132°; C6-C7-C8-O9 -10°; C7-C8-O10-H17 179°,0.0
2,O1-C2-N3-C4 67°; N3-C4-C5-C6 177°; C5-C6-C7-C8 -133°; C6-C7-C8-O9 -13°; C7-C8-O10-H17 179°,0.5
3,O1-C2-N3-C4 66°; N3-C4-C5-C6 179°; C5-C6-C7-C8 120°; C6-C7-C8-O9 -126°; C7-C8-O10-H17 180°,2.8
4,O1-C2-N3-C4 -66°; N3-C4-C5-C6 -178°; C5-C6-C7-C8 119°; C6-C7-C8-O9 -133°; C7-C8-O10-H17 179°,3.6
5,O1-C2-N3-C4 -71°; N3-C4-C5-C6 -180°; C5-C6-C7-C8 -7°; C6-C7-C8-O9 -33°; C7-C8-O10-H17 177°,6.8

**O=C/N=C/C=C/CO**

conformer,shape,ΔE (kJ/mol)
1,O1-C2-N3-C4 -45°; N3-C4-C5-C6 180°; C5-C6-C7-O8 -3°; C6-C7-O8-H15 -68°,0.0
2,O1-C2-N3-C4 -46°; N3-C4-C5-C6 178°; C5-C6-C7-O8 -125°; C6-C7-O8-H15 61°,1.3
3,O1-C2-N3-C4 46°; N3-C4-C5-C6 -180°; C5-C6-C7-O8 -134°; C6-C7-O8-H15 -172°,4.4
4,O1-C2-N3-C4 -179°; N3-C4-C5-C6 -179°; C5-C6-C7-O8 -2°; C6-C7-O8-H15 -69°,5.7
5,O1-C2-N3-C4 0°; N3-C4-C5-C6 180°; C5-C6-C7-O8 0°; C6-C7-O8-H15 -179°,5.9

**O=C/N=C\C=C/OC(F)(F)F**

conformer,shape,ΔE (kJ/mol)
1,O1-C2-N3-C4 -66°; N3-C4-C5-C6 -177°; C5-C6-O7-C8 -175°; C6-O7-C8-F9 -180°,0.0
2,O1-C2-N3-C4 -70°; N3-C4-C5-C6 -40°; C5-C6-O7-C8 -178°; C6-O7-C8-F9 -60°,12.5
3,O1-C2-N3-C4 115°; N3-C4-C5-C6 -52°; C5-C6-O7-C8 165°; C6-O7-C8-F9 59°,21.9

**O=C/N=C\C=C\OC(F)(F)F**

conformer,shape,ΔE (kJ/mol)
1,O1-C2-N3-C4 -64°; N3-C4-C5-C6 -178°; C5-C6-O7-C8 177°; C6-O7-C8-F9 180°,0.0
2,O1-C2-N3-C4 -63°; N3-C4-C5-C6 -177°; C5-C6-O7-C8 -1°; C6-O7-C8-F9 -60°,4.1
3,O1-C2-N3-C4 -77°; N3-C4-C5-C6 36°; C5-C6-O7-C8 -178°; C6-O7-C8-F9 -61°,9.0
4,O1-C2-N3-C4 80°; N3-C4-C5-C6 -38°; C5-C6-O7-C8 -3°; C6-O7-C8-F9 -178°,15.2

**O=C/N=C/C=C\c1ccc([N+](=O)[O-])cc1**

conformer,shape,ΔE (kJ/mol)
1,O1-C2-N3-C4 46°; N3-C4-C5-C6 173°; C5-C6-C7-C8 -39°; C9-C10-N11-O12 0°,0.0
2,O1-C2-N3-C4 46°; N3-C4-C5-C6 -174°; C5-C6-C7-C8 -140°; C9-C10-N11-O12 -179°,2.0
3,O1-C2-N3-C4 179°; N3-C4-C5-C6 -175°; C5-C6-C7-C8 -139°; C9-C10-N11-O12 0°,7.6
4,O1-C2-N3-C4 -50°; N3-C4-C5-C6 -26°; C5-C6-C7-C8 141°; C9-C10-N11-O12 -179°,16.9
5,O1-C2-N3-C4 -49°; N3-C4-C5-C6 -23°; C5-C6-C7-C8 142°; C9-C10-N11-O12 179°,17.0

**O=[N+]([O-])/C=C/C=N/CCO**

conformer,shape,ΔE (kJ/mol)
1,O1-N2-C4-C5 -179°; C4-C5-C6-N7 -179°; C6-N7-C8-C9 132°; N7-C8-C9-O10 60°; C8-C9-O10-H18 -50°,0.0
2,O1-N2-C4-C5 179°; C4-C5-C6-N7 179°; C6-N7-C8-C9 104°; N7-C8-C9-O10 -69°; C8-C9-O10-H18 171°,3.2
3,O1-N2-C4-C5 178°; C4-C5-C6-N7 177°; C6-N7-C8-C9 101°; N7-C8-C9-O10 -70°; C8-C9-O10-H18 168°,3.3
4,O1-N2-C4-C5 0°; C4-C5-C6-N7 -7°; C6-N7-C8-C9 131°; N7-C8-C9-O10 60°; C8-C9-O10-H18 -50°,8.2